Proton affinities, computed (gas phase, 298.15 K, ±0.02 eV)

**C[Si](C)(C)C(O)CCF**

| ion formed | atom | proton affinity (eV) |
| --- | --- | --- |
| C[Si](C)(C)C([OH2+])CCF | O | 8.765 |

**O=Cc1ccc2ccc(-c3ccccc3)cc2n1**

| ion formed | atom | proton affinity (eV) |
| --- | --- | --- |
| O=Cc1ccc2ccc(-c3ccccc3)cc2[nH+]1 | N | 9.825 |
| [OH+]=Cc1ccc2ccc(-c3ccccc3)cc2n1 | O | 8.964 |

**N#CC1CC(C(F)(F)F)C(=O)O1**

| ion formed | atom | proton affinity (eV) |
| --- | --- | --- |
| N#CC1CC(C(F)(F)F)C(=[OH+])O1 | O | 7.860 |
| [NH+]#CC1CC(C(F)(F)F)C(=O)O1 | N | 7.746 |

**NC1CCN(Cl)C(=O)C1**

| ion formed | atom | proton affinity (eV) |
| --- | --- | --- |
| NC1CCN(Cl)C(=[OH+])C1 | O | 9.356 |
| [NH3+]C1CCN(Cl)C(=O)C1 | N | 9.122 |